Computed proton affinities (gas phase, 298.15 K, machine-learned potential, ±2 kJ/mol)

NCc1ccsn1

ion formed: atom | proton affinity (kJ/mol)
[NH3+]Cc1ccsn1: N | 930
NCc1ccs[nH+]1: N | 926

CS(=O)(=O)CC=CCl

CS(=O)(=[OH+])CC=CCl: O | 806

C=CN1CCOC(C(=O)OC)C1

C=C[NH+]1CCOC(C(=O)OC)C1: N | 920
C=CN1CC[OH+]C(C(=O)OC)C1: O | 837

CP(C)C(Br)CCc1ccc(C#N)cc1

C[PH+](C)C(Br)CCc1ccc(C#N)cc1: P | 931
CP(C)C(Br)CCc1ccc(C#[NH+])cc1: N | 827

COCOC(=O)c1cccc(C#N)c1

COCOC(=[OH+])c1cccc(C#N)c1: O | 839
COCOC(=O)c1cccc(C#[NH+])c1: N | 807

CC(=O)CN(C)C(=O)CC#N

CC(=O)CN(C)C(=[OH+])CC#N: O | 872
CC(=O)CN(C)C(=O)CC#[NH+]: N | 814

COC(=O)CC(=O)N(C)CC(=O)OC

COC(=O)CC(=[OH+])N(C)CC(=O)OC: O | 949
COC(=O)CC(=O)N(C)CC(=[OH+])OC: O | 911

CSC=CCOO

C[SH+]C=CCOO: S | 838